Calculated positions (Å) and forces (kJ/mol/Å, ±0.9), a distorted molecule. Atoms in the order of the SMILES, hydrogens last

## N#C[C@H]1C=CCC[C@@H]1C(F)F

Energy above the relaxed shape: 178.8 kJ/mol

{"atoms": ["N", "C", "C", "C", "C", "C", "C", "C", "C", "F", "F", "H", "H", "H", "H", "H", "H", "H", "H", "H"],
 "positions": [[1.93, -1.282, 2.714], [1.535, -1.016, 1.639], [1.023, -0.651, 0.204], [0.105, -1.739, -0.148], [-1.05, -1.677, -0.792], [-1.73, -0.375, -0.996], [-0.75, 0.822, -0.829], [0.117, 0.613, 0.443], [1.05, 1.786, 0.752], [0.147, 3.0, 0.851], [1.983, 2.088, -0.334], [1.82, -0.421, -0.392], [0.628, -2.801, 0.0], [-1.617, -2.524, -1.045], [-2.576, -0.287, -0.274], [-2.175, -0.417, -1.975], [-1.209, 1.867, -0.812], [-0.2, 0.808, -1.655], [-0.614, 0.458, 1.192], [1.496, 1.817, 1.687]],
 "forces": [[-70.6, 44.4, -165.9], [65.6, 2.8, -20.3], [-292.2, 59.3, 524.2], [221.8, -451.6, -100.9], [19.4, 146.3, 102.6], [-41.0, 103.2, 85.2], [-243.4, 80.8, 277.6], [164.6, 59.4, -252.3], [-266.3, 311.2, -314.3], [194.4, -228.1, -40.4], [-212.0, -96.5, 258.7], [189.9, 23.9, -169.6], [-139.6, 211.1, -31.1], [-30.5, -113.7, -19.4], [41.8, -10.0, -40.3], [-21.6, 46.2, -47.3], [15.7, -156.4, 20.3], [271.8, 6.3, -331.3], [-9.3, -14.1, 138.3], [141.7, -24.4, 126.1]]}